Bond lengths and angles, computed (gas phase, atoms numbered as in the SMILES, hydrogens last)

**Cc1nc(/C(=N/O)N(C)CO)c(C)c(N(C)C)n1**

bond: length (Å)
C1-C2: 1.497
C2:N3: 1.327
N3:C4: 1.351
C4-C5: 1.485
C5=N6: 1.292
N6-O7: 1.375
C5-N8: 1.409
N8-C9: 1.468
N8-C10: 1.455
C10-O11: 1.398
C4:C12: 1.391
C12-C13: 1.503
C12:C14: 1.420
C14-N15: 1.378
N15-C16: 1.457
N15-C17: 1.453
C14:N18: 1.335
N18:C2: 1.332
C1-H19: 1.086
C1-H20: 1.087
C1-H21: 1.090
O7-H22: 0.978
C9-H23: 1.087
C9-H24: 1.088
C9-H25: 1.090
C10-H26: 1.089
C10-H27: 1.094
O11-H28: 0.974
C13-H29: 1.088
C13-H30: 1.089
C13-H31: 1.087
C16-H32: 1.095
C16-H33: 1.082
C16-H34: 1.089
C17-H35: 1.084
C17-H36: 1.093
C17-H37: 1.089

angle: value (degrees)
C1-C2-N3: 117.6
C1-C2-N18: 117.1
N3-C2-N18: 125.2
C2-N3-C4: 117.2
N3-C4-C5: 114.8
N3-C4-C12: 122.7
C5-C4-C12: 122.5
C4-C5-N6: 116.2
C4-C5-N8: 123.4
N6-C5-N8: 120.4
C5-N6-O7: 114.5
C5-N8-C9: 114.4
C5-N8-C10: 118.4
C9-N8-C10: 113.8

**O=C(O)C#CN(C(=O)c1nnns1)C(F)F**

bond: length (Å)
O1=C2: 1.201
C2-O3: 1.343
C2-C4: 1.443
C4#C5: 1.203
C5-N6: 1.349
N6-C7: 1.392
C7=O8: 1.207
C7-C9: 1.488
C9:N10: 1.309
N10:N11: 1.354
N11:N12: 1.282
N12:S13: 1.669
N6-C14: 1.446
C14-F15: 1.337
C14-F16: 1.343
S13:C9: 1.693
O3-H17: 0.966
C14-H18: 1.084

angle: value (degrees)
O1-C2-O3: 124.4
O1-C2-C4: 124.3
O3-C2-C4: 111.2
C2-C4-C5: 177.7
C4-C5-N6: 177.2
C5-N6-C7: 123.7
C5-N6-C14: 118.0
C7-N6-C14: 117.5
N6-C7-O8: 122.3
N6-C7-C9: 116.7
O8-C7-C9: 120.9
C7-C9-N10: 124.8
C7-C9-S13: 122.6
N10-C9-S13: 112.4

**COC(=O)[C@]12CCCC[C@]13CCC[C@H]3CC2**

bond: length (Å)
C1-O2: 1.431
O2-C3: 1.346
C3=O4: 1.207
C3-C5: 1.523
C5-C6: 1.537
C6-C7: 1.522
C7-C8: 1.520
C8-C9: 1.524
C9-C10: 1.542
C10-C11: 1.530
C11-C12: 1.560
C12-C13: 1.558
C13-C14: 1.519
C14-C15: 1.522
C15-C16: 1.556
C10-C5: 1.557
C16-C5: 1.559
C14-C10: 1.530
C1-H17: 1.087
C1-H18: 1.087
C1-H19: 1.084
C6-H20: 1.093
C6-H21: 1.090
C7-H22: 1.091
C7-H23: 1.093
C8-H24: 1.091
C8-H25: 1.094
C9-H26: 1.091
C9-H27: 1.093
C11-H28: 1.090
C11-H29: 1.089
C12-H30: 1.089
C12-H31: 1.089
C13-H32: 1.089
C13-H33: 1.091
C14-H34: 1.095
C15-H35: 1.091
C15-H36: 1.088
C16-H37: 1.089
C16-H38: 1.087

angle: value (degrees)
C1-O2-C3: 114.4
O2-C3-O4: 122.0
O2-C3-C5: 112.5
O4-C3-C5: 125.6
C3-C5-C6: 109.0
C3-C5-C10: 109.7
C3-C5-C16: 108.4
C6-C5-C10: 115.0
C6-C5-C16: 113.1
C10-C5-C16: 101.3
C5-C6-C7: 113.5
C6-C7-C8: 110.1
C7-C8-C9: 110.1
C8-C9-C10: 112.6

**COC(=O)[C@]12CCCC[C@]13CCC[C@@H]3CC2**

bond: length (Å)
C1-O2: 1.431
O2-C3: 1.346
C3=O4: 1.208
C3-C5: 1.528
C5-C6: 1.540
C6-C7: 1.522
C7-C8: 1.521
C8-C9: 1.520
C9-C10: 1.535
C10-C11: 1.547
C11-C12: 1.543
C12-C13: 1.528
C13-C14: 1.528
C14-C15: 1.541
C15-C16: 1.540
C10-C5: 1.573
C16-C5: 1.536
C14-C10: 1.547
C1-H17: 1.084
C1-H18: 1.087
C1-H19: 1.088
C6-H20: 1.093
C6-H21: 1.091
C7-H22: 1.091
C7-H23: 1.093
C8-H24: 1.094
C8-H25: 1.091
C9-H26: 1.094
C9-H27: 1.093
C11-H28: 1.090
C11-H29: 1.087
C12-H30: 1.089
C12-H31: 1.092
C13-H32: 1.092
C13-H33: 1.090
C14-H34: 1.094
C15-H35: 1.089
C15-H36: 1.089
C16-H37: 1.089
C16-H38: 1.087

angle: value (degrees)
C1-O2-C3: 114.3
O2-C3-O4: 121.6
O2-C3-C5: 113.8
O4-C3-C5: 124.6
C3-C5-C6: 104.9
C3-C5-C10: 111.8
C3-C5-C16: 111.2
C6-C5-C10: 113.0
C6-C5-C16: 114.5
C10-C5-C16: 101.6
C5-C6-C7: 114.2
C6-C7-C8: 110.3
C7-C8-C9: 109.6
C8-C9-C10: 113.6

**COC(=O)[C@]12CCCC[C@@]13CCC[C@H]3CC2**

bond: length (Å)
C1-O2: 1.430
O2-C3: 1.348
C3=O4: 1.206
C3-C5: 1.532
C5-C6: 1.527
C6-C7: 1.532
C7-C8: 1.531
C8-C9: 1.534
C9-C10: 1.528
C10-C11: 1.568
C11-C12: 1.534
C12-C13: 1.524
C13-C14: 1.524
C14-C15: 1.556
C15-C16: 1.543
C10-C5: 1.546
C16-C5: 1.536
C14-C10: 1.551
C1-H17: 1.087
C1-H18: 1.084
C1-H19: 1.087
C6-H20: 1.088
C6-H21: 1.090
C7-H22: 1.091
C7-H23: 1.095
C8-H24: 1.091
C8-H25: 1.093
C9-H26: 1.089
C9-H27: 1.093
C11-H28: 1.088
C11-H29: 1.090
C12-H30: 1.089
C12-H31: 1.092
C13-H32: 1.090
C13-H33: 1.093
C14-H34: 1.087
C15-H35: 1.090
C15-H36: 1.090
C16-H37: 1.091
C16-H38: 1.089

angle: value (degrees)
C1-O2-C3: 114.4
O2-C3-O4: 121.8
O2-C3-C5: 110.6
O4-C3-C5: 127.6
C3-C5-C6: 108.3
C3-C5-C10: 111.6
C3-C5-C16: 104.8
C6-C5-C10: 111.0
C6-C5-C16: 119.5
C10-C5-C16: 101.3
C5-C6-C7: 108.7
C6-C7-C8: 112.5
C7-C8-C9: 112.8
C8-C9-C10: 109.8

**COC(=O)[C@]12CCCC[C@@]13CCC[C@@H]3CC2**

bond: length (Å)
C1-O2: 1.430
O2-C3: 1.349
C3=O4: 1.207
C3-C5: 1.539
C5-C6: 1.518
C6-C7: 1.562
C7-C8: 1.556
C8-C9: 1.564
C9-C10: 1.536
C10-C11: 1.551
C11-C12: 1.572
C12-C13: 1.566
C13-C14: 1.513
C14-C15: 1.519
C15-C16: 1.555
C10-C5: 1.559
C16-C5: 1.557
C14-C10: 1.539
C1-H17: 1.087
C1-H18: 1.084
C1-H19: 1.087
C6-H20: 1.090
C6-H21: 1.086
C7-H22: 1.090
C7-H23: 1.089
C8-H24: 1.091
C8-H25: 1.090
C9-H26: 1.087
C9-H27: 1.089
C11-H28: 1.090
C11-H29: 1.088
C12-H30: 1.089
C12-H31: 1.089
C13-H32: 1.090
C13-H33: 1.089
C14-H34: 1.100
C15-H35: 1.086
C15-H36: 1.090
C16-H37: 1.092
C16-H38: 1.091

angle: value (degrees)
C1-O2-C3: 114.2
O2-C3-O4: 121.3
O2-C3-C5: 111.5
O4-C3-C5: 126.9
C3-C5-C6: 109.3
C3-C5-C10: 113.2
C3-C5-C16: 100.2
C6-C5-C10: 106.2
C6-C5-C16: 123.9
C10-C5-C16: 104.1
C5-C6-C7: 106.9
C6-C7-C8: 116.4
C7-C8-C9: 117.7
C8-C9-C10: 106.7